Calculated bonds broken and formed (isolated molecules, 298.15 K, bond dissociation enthalpies in kJ/mol, ±2 kJ/mol)

CN=C(C)CCCl + O → OCCl + CN=C(C)C
Broken: C-C in CN=C(C)CCCl 329.1, O-H in O 496.4
Formed: C-O in OCCl 395.7, C-H in CN=C(C)C 381.2
ΔH = 825.5 - 776.9 = 48.6 kJ/mol

CC(C#N)CCC(=O)O + CCl → CCCC(=O)O + CC(Cl)C#N
Broken: C-C in CC(C#N)CCC(=O)O 344.8, C-Cl in CCl 349.7
Formed: C-C in CCCC(=O)O 375.6, C-Cl in CC(Cl)C#N 298.5
ΔH = 694.5 - 674.1 = 20.4 kJ/mol